## Calculated proton affinity by substituent (isolated molecules, 298.15 K, machine-learned potential, ±0.03 eV)

{"substituent": "methylthio", "molecule": "CSc1cccc(C(=O)C[N+](=O)[O-])c1", "product": "CSc1cccc(C(=[OH+])C[N+](=O)[O-])c1", "proton_affinity_ev": 8.729}
{"substituent": "acetyl", "molecule": "CC(=O)c1cccc(C(=O)C[N+](=O)[O-])c1", "product": "CC(=O)c1cccc(C(=[OH+])C[N+](=O)[O-])c1", "proton_affinity_ev": 8.636}
{"substituent": "formyl", "molecule": "O=Cc1cccc(C(=O)C[N+](=O)[O-])c1", "product": "O=Cc1cccc(C(=[OH+])C[N+](=O)[O-])c1", "proton_affinity_ev": 8.530}
{"substituent": "dimethylamino", "molecule": "CN(C)c1cccc(C(=O)C[N+](=O)[O-])c1", "product": "CN(C)c1cccc(C(=[OH+])C[N+](=O)[O-])c1", "proton_affinity_ev": 8.968}
{"substituent": "aminomethyl", "molecule": "NCc1cccc(C(=O)C[N+](=O)[O-])c1", "product": "NCc1cccc(C(=[OH+])C[N+](=O)[O-])c1", "proton_affinity_ev": 8.871}
{"substituent": "tert-butyl", "molecule": "CC(C)(C)c1cccc(C(=O)C[N+](=O)[O-])c1", "product": "CC(C)(C)c1cccc(C(=[OH+])C[N+](=O)[O-])c1", "proton_affinity_ev": 8.832}
{"substituent": "hydroxymethyl", "molecule": "O=C(C[N+](=O)[O-])c1cccc(CO)c1", "product": "O=[N+]([O-])CC(=[OH+])c1cccc(CO)c1", "proton_affinity_ev": 8.847}
{"substituent": "cyclopropyl", "molecule": "O=C(C[N+](=O)[O-])c1cccc(C2CC2)c1", "product": "O=[N+]([O-])CC(=[OH+])c1cccc(C2CC2)c1", "proton_affinity_ev": 8.801}
{"substituent": "carbamoyl", "molecule": "NC(=O)c1cccc(C(=O)C[N+](=O)[O-])c1", "product": "NC(=O)c1cccc(C(=[OH+])C[N+](=O)[O-])c1", "proton_affinity_ev": 8.643}
{"substituent": "trifluoromethyl", "molecule": "O=C(C[N+](=O)[O-])c1cccc(C(F)(F)F)c1", "product": "O=[N+]([O-])CC(=[OH+])c1cccc(C(F)(F)F)c1", "proton_affinity_ev": 8.444}
{"substituent": "acetoxy", "molecule": "CC(=O)Oc1cccc(C(=O)C[N+](=O)[O-])c1", "product": "CC(=O)Oc1cccc(C(=[OH+])C[N+](=O)[O-])c1", "proton_affinity_ev": 8.752}
{"substituent": "methyl", "molecule": "Cc1cccc(C(=O)C[N+](=O)[O-])c1", "product": "Cc1cccc(C(=[OH+])C[N+](=O)[O-])c1", "proton_affinity_ev": 8.768}
{"substituent": "ethyl", "molecule": "CCc1cccc(C(=O)C[N+](=O)[O-])c1", "product": "CCc1cccc(C(=[OH+])C[N+](=O)[O-])c1", "proton_affinity_ev": 8.448}
{"substituent": "amino", "molecule": "Nc1cccc(C(=O)C[N+](=O)[O-])c1", "product": "Nc1cccc(C(=[OH+])C[N+](=O)[O-])c1", "proton_affinity_ev": 8.842}
{"substituent": "ethynyl", "molecule": "C#Cc1cccc(C(=O)C[N+](=O)[O-])c1", "product": "C#Cc1cccc(C(=[OH+])C[N+](=O)[O-])c1", "proton_affinity_ev": 8.635}
{"substituent": "methoxycarbonyl", "molecule": "COC(=O)c1cccc(C(=O)C[N+](=O)[O-])c1", "product": "COC(=O)c1cccc(C(=[OH+])C[N+](=O)[O-])c1", "proton_affinity_ev": 8.666}
{"substituent": "methoxy", "molecule": "COc1cccc(C(=O)C[N+](=O)[O-])c1", "product": "COc1cccc(C(=[OH+])C[N+](=O)[O-])c1", "proton_affinity_ev": 8.745}
{"substituent": "H", "molecule": "O=C(C[N+](=O)[O-])c1ccccc1", "product": "O=[N+]([O-])CC(=[OH+])c1ccccc1", "proton_affinity_ev": 8.680}
{"substituent": "nitro", "molecule": "O=C(C[N+](=O)[O-])c1cccc([N+](=O)[O-])c1", "product": "O=[N+]([O-])CC(=[OH+])c1cccc([N+](=O)[O-])c1", "proton_affinity_ev": 8.327}
{"substituent": "hydroxy", "molecule": "O=C(C[N+](=O)[O-])c1cccc(O)c1", "product": "O=[N+]([O-])CC(=[OH+])c1cccc(O)c1", "proton_affinity_ev": 8.681}
{"substituent": "vinyl", "molecule": "C=Cc1cccc(C(=O)C[N+](=O)[O-])c1", "product": "C=Cc1cccc(C(=[OH+])C[N+](=O)[O-])c1", "proton_affinity_ev": 8.725}
{"substituent": "chloro", "molecule": "O=C(C[N+](=O)[O-])c1cccc(Cl)c1", "product": "O=[N+]([O-])CC(=[OH+])c1cccc(Cl)c1", "proton_affinity_ev": 8.542}
{"substituent": "cyano", "molecule": "N#Cc1cccc(C(=O)C[N+](=O)[O-])c1", "product": "N#Cc1cccc(C(=[OH+])C[N+](=O)[O-])c1", "proton_affinity_ev": 8.330}
{"substituent": "mercapto", "molecule": "O=C(C[N+](=O)[O-])c1cccc(S)c1", "product": "O=[N+]([O-])CC(=[OH+])c1cccc(S)c1", "proton_affinity_ev": 8.648}
{"substituent": "fluoro", "molecule": "O=C(C[N+](=O)[O-])c1cccc(F)c1", "product": "O=[N+]([O-])CC(=[OH+])c1cccc(F)c1", "proton_affinity_ev": 8.526}
{"substituent": "phenyl", "molecule": "O=C(C[N+](=O)[O-])c1cccc(-c2ccccc2)c1", "product": "O=[N+]([O-])CC(=[OH+])c1cccc(-c2ccccc2)c1", "proton_affinity_ev": 8.770}
{"substituent": "carboxy", "molecule": "O=C(O)c1cccc(C(=O)C[N+](=O)[O-])c1", "product": "O=C(O)c1cccc(C(=[OH+])C[N+](=O)[O-])c1", "proton_affinity_ev": 8.587}
{"substituent": "acetamido", "molecule": "CC(=O)Nc1cccc(C(=O)C[N+](=O)[O-])c1", "product": "CC(=O)Nc1cccc(C(=[OH+])C[N+](=O)[O-])c1", "proton_affinity_ev": 8.877}
{"substituent": "methylsulfonyl", "molecule": "CS(=O)(=O)c1cccc(C(=O)C[N+](=O)[O-])c1", "product": "CS(=O)(=O)c1cccc(C(=[OH+])C[N+](=O)[O-])c1", "proton_affinity_ev": 8.449}
{"substituent": "isopropyl", "molecule": "CC(C)c1cccc(C(=O)C[N+](=O)[O-])c1", "product": "CC(C)c1cccc(C(=[OH+])C[N+](=O)[O-])c1", "proton_affinity_ev": 8.791}
{"substituent": "bromo", "molecule": "O=C(C[N+](=O)[O-])c1cccc(Br)c1", "product": "O=[N+]([O-])CC(=[OH+])c1cccc(Br)c1", "proton_affinity_ev": 8.548}